Vibrations, calculated (gas phase, harmonic)

**CC(C)(C)/C=C/C=C/C=C/C(C)(C)C, C14H24**

Frequencies (harmonic, cm-1): 25, 38, 47, 66, 131, 135, 158, 196, 219, 237, 239, 248, 284, 290, 300, 307, 321, 328, 336, 349, 360, 372, 400, 463, 464, 491, 495, 553, 599, 773, 787, 814, 862, 897, 944, 945, 946, 947, 950, 960, 961, 961, 962, 993, 1027, 1048, 1049, 1050, 1052, 1160, 1161, 1197, 1237, 1243, 1243, 1260, 1300, 1312, 1317, 1324, 1331, 1337, 1371, 1396, 1396, 1401, 1401, 1426, 1427, 1486, 1486, 1491, 1491, 1494, 1494, 1509, 1509, 1510, 1510, 1525, 1526, 1643, 1694, 1697, 3023, 3023, 3025, 3025, 3031, 3031, 3099, 3099, 3102, 3102, 3106, 3107, 3107, 3107, 3110, 3110, 3110, 3110, 3112, 3112, 3136, 3140, 3160, 3160
Zero-point energy: 215.8 kcal/mol
Entropy at 298.15 K (vibrations below 60 cm^-1 counted as 60): 543.1 J/(mol K)
Rotational constants (GHz): 2.148, 0.160, 0.160

**CC(C)(C)/C=C/C=C\C=C\C(C)(C)C, C14H24**

Frequencies (harmonic, cm-1): 24, 28, 45, 80, 126, 134, 172, 180, 202, 235, 236, 275, 283, 296, 303, 306, 322, 329, 346, 347, 352, 387, 401, 451, 460, 522, 540, 542, 658, 774, 776, 792, 865, 873, 945, 945, 946, 951, 960, 961, 962, 963, 967, 998, 1016, 1024, 1050, 1050, 1050, 1070, 1162, 1210, 1236, 1242, 1243, 1268, 1300, 1307, 1312, 1325, 1333, 1354, 1396, 1396, 1400, 1401, 1425, 1426, 1450, 1486, 1486, 1491, 1491, 1494, 1494, 1509, 1509, 1510, 1510, 1525, 1526, 1629, 1690, 1695, 3023, 3023, 3025, 3025, 3030, 3030, 3099, 3099, 3102, 3102, 3106, 3106, 3106, 3107, 3109, 3109, 3110, 3110, 3112, 3112, 3144, 3164, 3173, 3188
Zero-point energy: 216.0 kcal/mol
Entropy at 298.15 K (vibrations below 60 cm^-1 counted as 60): 540.5 J/(mol K)
Rotational constants (GHz): 1.452, 0.206, 0.196

**CC(C)[C@H](C)N[C@](Br)(CO)c1cnccc1N, C12H20BrN3O**

Frequencies (harmonic, cm-1): 35, 46, 67, 72, 102, 120, 141, 149, 180, 192, 199, 217, 242, 265, 276, 310, 328, 334, 363, 397, 417, 424, 445, 449, 465, 485, 518, 537, 575, 589, 623, 636, 698, 752, 770, 792, 818, 834, 868, 905, 931, 950, 960, 978, 982, 996, 1005, 1015, 1064, 1103, 1116, 1117, 1150, 1167, 1186, 1197, 1216, 1219, 1235, 1289, 1300, 1320, 1328, 1354, 1366, 1373, 1394, 1404, 1411, 1418, 1423, 1428, 1456, 1490, 1498, 1501, 1506, 1510, 1516, 1524, 1530, 1547, 1607, 1629, 1655, 2988, 3021, 3028, 3056, 3063, 3070, 3097, 3106, 3116, 3121, 3125, 3135, 3146, 3169, 3187, 3210, 3523, 3529, 3671, 3768
Zero-point energy: 198.9 kcal/mol
Entropy at 298.15 K (vibrations below 60 cm^-1 counted as 60): 571.2 J/(mol K)
Rotational constants (GHz): 0.500, 0.295, 0.260

**C/C=C(\O)CNC(C)=O, C6H11NO2**

Frequencies (harmonic, cm-1): 50, 63, 80, 102, 146, 199, 236, 288, 322, 384, 427, 472, 550, 622, 634, 675, 740, 795, 858, 861, 994, 1006, 1055, 1059, 1065, 1090, 1128, 1231, 1275, 1314, 1383, 1390, 1410, 1429, 1431, 1470, 1480, 1493, 1500, 1503, 1562, 1711, 1768, 3034, 3057, 3061, 3089, 3136, 3140, 3146, 3152, 3181, 3587, 3666
Zero-point energy: 106.5 kcal/mol
Entropy at 298.15 K (vibrations below 60 cm^-1 counted as 60): 423.9 J/(mol K)
Rotational constants (GHz): 3.899, 0.817, 0.761